## Computed enthalpies of homolysis (gas phase, 298.15 K, from a machine-learned potential, ±0.6 kcal/mol)

### Brc1cnccc1C#Cn1cnc2c1CCS2

bond: radicals formed | enthalpy of homolysis (kcal/mol)
C-C: Brc1[c]ccnc1 + [C]#Cn1cnc2c1CCS2 | 131.1
C-H: Brc1cnccc1C#Cn1[c]nc2c1CCS2 + hydrogen atom, [H] | 117.9
C-H: Brc1cnc[c]c1C#Cn1cnc2c1CCS2 + hydrogen atom, [H] | 114.2
C-H: Brc1[c]nccc1C#Cn1cnc2c1CCS2 + hydrogen atom, [H] | 108.5
C-H: Brc1cn[c]cc1C#Cn1cnc2c1CCS2 + hydrogen atom, [H] | 108.5
C-N: [C]#Cc1ccncc1Br + C1=NC2=C(CCS2)[N]1 | 97.0
C-H: Brc1cnccc1C#Cn1cnc2c1C[CH]S2 + hydrogen atom, [H] | 90.4
C-Br: bromine atom, [Br] + C(#Cn1cnc2c1CCS2)c1[c]cncc1 | 83.0
C-H: Brc1cnccc1C#Cn1cnc2c1[CH]CS2 + hydrogen atom, [H] | 80.9

### CN(C)C1CCC(OC(F)(F)F)C1N(C)C

C-F: CN(C)C1CCC(O[C](F)F)C1N(C)C + fluorine atom, [F] | 127.3
C-O: CN(C)C1CCC([O])C1N(C)C + F[C](F)F | 100.6
C-H: CN(C)C1C[CH]C(OC(F)(F)F)C1N(C)C + hydrogen atom, [H] | 98.9
C-H: CN(C)C1[CH]CC(OC(F)(F)F)C1N(C)C + hydrogen atom, [H] | 98.8
C-O: CN(C)C1[CH]CCC1N(C)C + [O]C(F)(F)F | 98.0
C-H: CN(C)C1CC[C](OC(F)(F)F)C1N(C)C + hydrogen atom, [H] | 98.0
C-H: [CH2]N(C)C1C(OC(F)(F)F)CCC1N(C)C + hydrogen atom, [H] | 92.2
C-H: [CH2]N(C)C1CCC(OC(F)(F)F)C1N(C)C + hydrogen atom, [H] | 91.7
C-H: CN(C)[C]1CCC(OC(F)(F)F)C1N(C)C + hydrogen atom, [H] | 88.3
C-H: CN(C)[C]1C(OC(F)(F)F)CCC1N(C)C + hydrogen atom, [H] | 86.2
C-N: CN(C)C1[CH]C(OC(F)(F)F)CC1 + C[N]C | 77.2
C-N: methyl radical, [CH3] + C[N]C1CCC(OC(F)(F)F)C1N(C)C | 76.7
C-N: C[N]C + CN(C)C1[CH]CCC1OC(F)(F)F | 76.5
C-N: C[N]C1C(OC(F)(F)F)CCC1N(C)C + methyl radical, [CH3] | 76.4